# Electron affinities of radicals (computed, gas phase, 298.15 K, machine-learned potential, ±0.02 eV)

| radical | anion | electron affinity (eV) |
| --- | --- | --- |
| OCC1CC2SCCC2C[N]1 | OCC1CC2SCCC2C[N-]1 | 1.542 |
| [O]CC1CC2SCCC2CN1 | [O-]CC1CC2SCCC2CN1 | 2.194 |
| O=S(=O)([N]Cc1ccccc1)c1cccc(Br)c1 | O=S(=O)([N-]Cc1ccccc1)c1cccc(Br)c1 | 3.488 |